**Computed conformers (isolated molecules, atoms numbered as in the SMILES, hydrogens last, ±0.4 kJ/mol)**

C=C/C=C\OCC(F)F:

{"conformer": "1", "shape": "C1-C2-C3-C4 180°; C3-C4-O5-C6 -169°; C4-O5-C6-C7 85°; O5-C6-C7-F8 174°", "delta_e_kj_per_mol": 0.0}
{"conformer": "2", "shape": "C1-C2-C3-C4 178°; C3-C4-O5-C6 177°; C4-O5-C6-C7 -87°; O5-C6-C7-F8 69°", "delta_e_kj_per_mol": 0.0}
{"conformer": "3", "shape": "C1-C2-C3-C4 180°; C3-C4-O5-C6 165°; C4-O5-C6-C7 170°; O5-C6-C7-F8 172°", "delta_e_kj_per_mol": 2.1}
{"conformer": "4", "shape": "C1-C2-C3-C4 179°; C3-C4-O5-C6 157°; C4-O5-C6-C7 -81°; O5-C6-C7-F8 175°", "delta_e_kj_per_mol": 2.2}
{"conformer": "5", "shape": "C1-C2-C3-C4 179°; C3-C4-O5-C6 172°; C4-O5-C6-C7 -85°; O5-C6-C7-F8 -56°", "delta_e_kj_per_mol": 6.1}

C=C/C=C\OCF:

{"conformer": "1", "shape": "C1-C2-C3-C4 -180°; C3-C4-O5-C6 -175°; C4-O5-C6-F7 73°", "delta_e_kj_per_mol": 0.0}
{"conformer": "2", "shape": "C1-C2-C3-C4 0°; C3-C4-O5-C6 177°; C4-O5-C6-F7 -74°", "delta_e_kj_per_mol": 9.8}
{"conformer": "3", "shape": "C1-C2-C3-C4 174°; C3-C4-O5-C6 -19°; C4-O5-C6-F7 87°", "delta_e_kj_per_mol": 13.0}
{"conformer": "4", "shape": "C1-C2-C3-C4 -180°; C3-C4-O5-C6 0°; C4-O5-C6-F7 179°", "delta_e_kj_per_mol": 25.2}

C=C/C=C\OCS(C)(=O)=O:

{"conformer": "1", "shape": "C1-C2-C3-C4 178°; C3-C4-O5-C6 -174°; C4-O5-C6-S7 79°; O5-C6-S7-C8 54°", "delta_e_kj_per_mol": 0.0}
{"conformer": "2", "shape": "C1-C2-C3-C4 9°; C3-C4-O5-C6 166°; C4-O5-C6-S7 -78°; O5-C6-S7-C8 -51°", "delta_e_kj_per_mol": 8.5}
{"conformer": "3", "shape": "C1-C2-C3-C4 9°; C3-C4-O5-C6 169°; C4-O5-C6-S7 -77°; O5-C6-S7-C8 -52°", "delta_e_kj_per_mol": 8.5}
{"conformer": "4", "shape": "C1-C2-C3-C4 -180°; C3-C4-O5-C6 167°; C4-O5-C6-S7 159°; O5-C6-S7-C8 56°", "delta_e_kj_per_mol": 10.8}
{"conformer": "5", "shape": "C1-C2-C3-C4 -178°; C3-C4-O5-C6 -170°; C4-O5-C6-S7 180°; O5-C6-S7-C8 57°", "delta_e_kj_per_mol": 10.9}